# Tautomeric equilibria, calculated (gas phase, 298.15 K, ±0.016 to 0.04 eV)

tautomer A	tautomer B	ΔH (A to B) (eV)	ΔG (A to B) (eV)
CCC1C(=C(O)O)CCCC1Oc1ccccc1F	CCC1C(Oc2ccccc2F)CCCC1C(=O)O	-1.098	-1.075
CCC1CC(N=C(O)N2CCCCCNC2)CO1	CCC1CC(NC(=O)N2CCCCCNC2)CO1	-0.730	-0.727
CCC1CC(S(N)(=O)=O)C(=[N+]([O-])O)CN1CSc1cnno1	CCC1CC(S(N)(=O)=O)C([N+](=O)[O-])CN1CSc1cnno1	-0.496	-0.513
CCC1CC1CN=O	CCC1CC1C=NO	-0.714	-0.694
CCC1CCC(NN)(C(F)(F)F)OC1=CO	CCC1CCC(NN)(C(F)(F)F)OC1C=O	-0.218	-0.208
CCC1CCCCCC1=C(O)c1nn[nH]n1	CCC1CCCCCC1C(=O)c1nn[nH]n1	-0.099	-0.099
CCC1CCCCCC1C(=O)c1nnn[nH]1	CCC1CCCCCC1C(=O)c1nn[nH]n1	0.096	0.102
CCC1CCCN1C(O)=C1CCCC1	CCC1CCCN1C(=O)C1CCCC1	-1.077	-1.067
C=C(O)C12CCC1(SC)CC(CC)CNC2	CCC1CNCC2(C(C)=O)CCC2(SC)C1	-0.478	-0.543